Calculated positions (Å) and forces (eV/Å, ±0.009), a distorted molecule. Atoms in the order of the SMILES, hydrogens last

CC#CC(F)F

Energy above the relaxed shape: 1.365 eV

atom x y z Fx Fy Fz
C1 -0.087 1.930 -0.625 1.504 2.635 5.927
C2 -0.021 0.611 -0.178 0.117 -5.809 1.574
C3 -0.033 -0.584 0.183 0.925 3.210 -1.400
C4 0.137 -2.017 0.504 0.700 3.371 4.080
F5 -0.573 -2.092 1.763 -0.783 -1.003 -1.246
F6 -0.360 -2.701 -0.479 -0.148 -1.747 -0.086
H7 -0.851 2.466 -0.096 -1.227 0.014 -0.194
H8 -0.137 2.047 -1.588 -0.328 0.658 -5.300
H9 0.741 2.569 -0.179 -0.170 -1.063 -0.931
H10 1.112 -2.269 1.045 -0.589 -0.267 -2.426

Bond to hydrogen, length, relaxed length, force on H away from its neighbour:
C1–H7 1.073 1.088 0.785
C1–H8 0.971 1.088 5.350
C1–H9 1.137 1.088 -1.086
C4–H10 1.143 1.087 -1.592